Geometry, calculated (gas phase, Å, at the energy minimum)

47
C17H24ClN3OS
C 0.2561 1.2767 0.1034
H 1.3381 1.1379 0.2303
N -0.5768 -4.3772 0.2775
O -1.9658 -4.5514 0.0844
H -1.8308 -0.1892 1.4235
H -1.3824 1.9959 1.2677
C -1.9608 -2.6068 2.4932
H 0.1114 0.8087 -2.5935
C 0.4752 1.7989 -2.3272
H -2.8666 -2.0241 2.6722
H -2.1306 -2.2551 0.3816
H 1.2728 4.0804 -4.6610
H -0.5410 1.4631 3.4467
C 2.0074 1.8133 -2.4207
Cl 1.6765 -1.0549 2.2344
H 0.7388 -3.0597 0.9362
C 0.0245 2.8452 -3.3629
H -0.9194 2.5746 -3.8308
H 2.5856 1.8753 -1.5082
C 1.2973 -1.6300 -1.5448
H 0.0783 2.9443 1.4408
C 2.4173 2.5576 -3.6399
H -1.2542 0.0228 -0.7240
C 0.0939 1.1510 2.6176
C -0.8995 -0.7316 1.2262
H -2.2317 -3.6606 2.4656
C -0.9730 -2.3337 3.6118
N -0.0710 2.1466 -1.0224
H 0.2106 3.0931 -0.7911
C 0.5434 -0.9887 -0.8569
C -0.0713 -0.3721 2.4633
C -0.3683 -0.1290 -0.0987
C -1.3487 -2.2011 1.1417
N -0.6678 -0.9081 3.6259
H -0.1403 3.7843 -2.8289
H 1.0116 2.4567 -5.2791
H 1.9578 -2.2186 -2.1326
H -1.4084 -2.5866 4.5768
C -0.2975 1.9220 1.3623
C -0.3126 -3.2273 0.7654
H -0.0687 -2.9398 3.4787
S 2.7397 0.7704 -3.7068
H -0.1530 -0.6328 4.4509
C 1.1699 3.0349 -4.3717
H 1.1254 1.3695 2.8846
H -1.9972 -5.4184 -0.3242
H 3.3056 3.1737 -3.6371

Structure: C#C[C@H]1[C@H]2[C@@H](/C=N\O)CCN[C@]2(Cl)CC[C@@H]1N[C@H]1CC[C@@H]2S[C@H]12